Effects of one substituent, computed (gas phase, 298.15 K, machine-learned potential, ±0.02 eV):

Bond dissociation enthalpy

{"substituent": "chloro", "molecule": "CC(C)c1cscc1Cl", "product": "CC(C)c1[c]scc1Cl + [H]", "bond_dissociation_enthalpy_ev": 5.043}
{"substituent": "methylthio", "molecule": "CSc1cscc1C(C)C", "product": "CSc1cs[c]c1C(C)C + [H]", "bond_dissociation_enthalpy_ev": 5.057}
{"substituent": "acetoxy", "molecule": "CC(=O)Oc1cscc1C(C)C", "product": "CC(=O)Oc1cs[c]c1C(C)C + [H]", "bond_dissociation_enthalpy_ev": 5.094}
{"substituent": "methoxycarbonyl", "molecule": "COC(=O)c1cscc1C(C)C", "product": "COC(=O)c1cs[c]c1C(C)C + [H]", "bond_dissociation_enthalpy_ev": 5.096}
{"substituent": "ethynyl", "molecule": "C#Cc1cscc1C(C)C", "product": "C#Cc1cs[c]c1C(C)C + [H]", "bond_dissociation_enthalpy_ev": 5.100}

{"substituent": "propargyl", "molecule": "C#CCC(C=O)CC(=C)C", "product": "C#CCC([CH]C(=C)C)C=O + [H]", "bond_dissociation_enthalpy_ev": 3.763}
{"substituent": "cyclopropyl", "molecule": "C=C(C)CC(C=O)C1CC1", "product": "C=C(C)[CH]C(C=O)C1CC1 + [H]", "bond_dissociation_enthalpy_ev": 3.769}
{"substituent": "4-pyridyl", "molecule": "C=C(C)CC(C=O)c1ccncc1", "product": "C=C(C)[CH]C(C=O)c1ccncc1 + [H]", "bond_dissociation_enthalpy_ev": 3.797}
{"substituent": "4-methylphenyl", "molecule": "C=C(C)CC(C=O)c1ccc(C)cc1", "product": "C=C(C)[CH]C(C=O)c1ccc(C)cc1 + [H]", "bond_dissociation_enthalpy_ev": 3.801}
{"substituent": "trifluoromethoxy", "molecule": "C=C(C)CC(C=O)OC(F)(F)F", "product": "C=C(C)[CH]C(C=O)OC(F)(F)F + [H]", "bond_dissociation_enthalpy_ev": 3.894}

Proton affinity

{"substituent": "carboxy", "molecule": "C#Cc1cnc(C(=O)O)cn1", "product": "C#Cc1cnc(C(=O)O)c[nH+]1", "proton_affinity_ev": 8.934}
{"substituent": "chloro", "molecule": "C#Cc1cnc(Cl)cn1", "product": "C#Cc1cnc(Cl)c[nH+]1", "proton_affinity_ev": 8.944}
{"substituent": "mercapto", "molecule": "C#Cc1cnc(S)cn1", "product": "C#Cc1cnc(S)c[nH+]1", "proton_affinity_ev": 9.177}
{"substituent": "hydroxy", "molecule": "C#Cc1cnc(O)cn1", "product": "C#Cc1cnc(O)c[nH+]1", "proton_affinity_ev": 9.182}
{"substituent": "tert-butyl", "molecule": "C#Cc1cnc(C(C)(C)C)cn1", "product": "C#Cc1cnc(C(C)(C)C)c[nH+]1", "proton_affinity_ev": 9.426}